Electron affinities of radicals, calculated (isolated molecules, 298.15 K, from a machine-learned potential, ±2 kJ/mol)

| radical | anion | electron affinity (kJ/mol) |
| --- | --- | --- |
| C=CC[N]C(=O)OC | C=CC[N-]C(=O)OC | 268.8 |
| C#CCOC(=O)[N]CSC | C#CCOC(=O)[N-]CSC | 301.7 |
| [C]#CCOC(=O)NCSC | [C-]#CCOC(=O)NCSC | 351.2 |